## Bonds broken and formed (calculated, isolated molecules, 298.15 K, bond dissociation enthalpies in kcal/mol, ±0.5 kcal/mol)

CON1CCOC(C#N)C1 + water (O) → CON1CCOC(O)C1 + hydrogen cyanide (C#N): ΔH 7.2 kcal/mol
  broken: C-C in CON1CCOC(C#N)C1 114.5, O-H in water (O) 118.6
  formed: C-O in CON1CCOC(O)C1 99.6, C-H in hydrogen cyanide (C#N) 126.3

O=[N+]([O-])C1CC(Cc2ccccc2)CO1 + chloromethane (CCl) → ethylbenzene (CCc1ccccc1) + O=[N+]([O-])C1CC(Cl)CO1: ΔH 1.3 kcal/mol
  broken: C-C in O=[N+]([O-])C1CC(Cc2ccccc2)CO1 76.6, C-Cl in chloromethane (CCl) 83.6
  formed: C-C in ethylbenzene (CCc1ccccc1) 77.5, C-Cl in O=[N+]([O-])C1CC(Cl)CO1 81.4

NCC(=O)C=CCC(=O)O + methane (C) → COC(=O)CC=CC(=O)CN + hydrogen ([H][H]): ΔH 22.3 kcal/mol
  broken: O-H in NCC(=O)C=CCC(=O)O 110.5, C-H in methane (C) 104.7
  formed: O-C in COC(=O)CC=CC(=O)CN 88.8, H-H in hydrogen ([H][H]) 104.1